Calculated positions (Å), relaxed molecules. Atoms in the order of the SMILES, hydrogens last

C=C/C=C\C=C/C(=O)OC:

Angles: C1–C2–C3 122°, C2–C3–C4 127°, C3–C4–C5 124°, C4–C5–C6 127°, C5–C6–C7 125°, C6–C7–O8 127°, C6–C7–O9 110°, O8–C7–O9 123°, C7–O9–C10 114°

20
C=C/C=C\C=C/C(=O)OC
C 3.287 2.495 -2.005
C 2.400 1.566 -1.624
C 1.502 1.763 -0.503
C 0.573 0.896 -0.040
C 0.324 -0.406 -0.618
C -0.585 -1.316 -0.212
C -1.512 -1.151 0.922
O -1.602 -0.201 1.665
O -2.287 -2.246 1.041
C -3.224 -2.190 2.119
H 3.365 3.439 -1.481
H 3.949 2.332 -2.842
H 2.353 0.636 -2.174
H 1.600 2.714 0.009
H -0.029 1.177 0.810
H 0.927 -0.692 -1.471
H -0.669 -2.255 -0.739
H -3.902 -1.350 1.988
H -3.764 -3.129 2.085
H -2.703 -2.079 3.067

O=C(CC(F)F)/N=C/CF:

Angles: O1–C2–C3 124°, O1–C2–N7 123°, C3–C2–N7 113°, C2–C3–C4 112°, C3–C4–F5 109°, C3–C4–F6 109°, F5–C4–F6 107°, C2–N7–C8 116°, N7–C8–C9 121°, C8–C9–F10 109°

16
O=C(CC(F)F)/N=C/CF
O -1.681 -0.464 0.540
C -0.543 -0.527 0.144
C -0.134 -1.246 -1.116
C -1.301 -1.453 -2.041
F -0.923 -2.255 -3.070
F -1.669 -0.261 -2.579
N 0.554 -0.011 0.872
C 0.466 1.198 1.246
C 1.514 1.805 2.119
F 1.699 3.126 1.756
H 0.651 -0.696 -1.634
H 0.281 -2.215 -0.831
H -2.173 -1.890 -1.560
H -0.379 1.835 0.974
H 2.455 1.270 2.021
H 1.182 1.784 3.158

O=N[C@@H](CO)C[C@@H]1CO1:

Angles: O1–N2–C3 115°, N2–C3–C4 105°, N2–C3–C6 113°, C4–C3–C6 116°, C3–C4–O5 113°, C3–C6–C7 113°, C6–C7–C8 121°, C6–C7–O9 116°, C8–C7–O9 59°, C7–C8–O9 60°, C7–O9–C8 61°

18
O=N[C@@H](CO)C[C@@H]1CO1
O -1.000 -0.836 2.807
N -0.695 -1.658 1.978
C -0.070 -1.092 0.743
C -0.973 -1.551 -0.410
O -0.305 -1.578 -1.649
C 0.183 0.400 0.825
C 0.960 0.930 -0.342
C 0.755 2.290 -0.834
O 0.209 1.172 -1.545
H 0.862 -1.657 0.647
H -1.295 -2.570 -0.204
H -1.862 -0.914 -0.446
H -0.232 -0.674 -1.971
H 0.733 0.621 1.742
H -0.767 0.934 0.891
H 1.921 0.467 -0.532
H 1.556 2.802 -1.350
H 0.019 2.917 -0.349

O=C(O)CC/N=C\CCl:

Angles: O1–C2–O3 122°, O1–C2–C4 126°, O3–C2–C4 112°, C2–C4–C5 112°, C4–C5–N6 109°, C5–N6–C7 121°, N6–C7–C8 129°, C7–C8–Cl9 109°

17
O=C(O)CC/N=C\CCl
O -0.243 0.688 -1.636
C 0.765 0.028 -1.677
O 1.734 0.246 -2.584
C 1.093 -1.128 -0.776
C 0.208 -1.162 0.457
N 0.580 -0.071 1.341
C -0.237 0.861 1.617
C -1.645 1.059 1.135
Cl -2.770 0.699 2.483
H 1.436 0.982 -3.135
H 0.966 -2.038 -1.364
H 2.144 -1.068 -0.497
H -0.842 -1.168 0.161
H 0.409 -2.084 1.000
H 0.117 1.624 2.307
H -1.915 0.433 0.298
H -1.801 2.100 0.868

CC(=O)N[C@@H]1CC[C@H]1Oc1ccccc1:

Angles: C1–C2–O3 122°, C1–C2–N4 116°, O3–C2–N4 123°, C2–N4–C5 124°, N4–C5–C6 121°, N4–C5–C8 123°, C6–C5–C8 88°, C5–C6–C7 87°, C6–C7–C8 88°, C5–C8–C7 88°, C5–C8–O9 118°, C7–C8–O9 114°, C8–O9–C10 118°, O9–C10–C11 125°, O9–C10–C15 115°, C11–C10–C15 120°, C10–C11–C12 119°, C11–C12–C13 121°, C12–C13–C14 119°, C13–C14–C15 121°, C10–C15–C14 120°

30
CC(=O)N[C@@H]1CC[C@H]1Oc1ccccc1
C 1.464 1.678 2.841
C 0.528 0.618 2.316
O 0.703 -0.567 2.549
N -0.509 1.069 1.566
C -1.514 0.211 0.987
C -2.387 -0.701 1.874
C -2.444 -1.685 0.683
C -1.159 -1.040 0.154
O -1.119 -0.902 -1.248
C 0.049 -0.488 -1.820
C 1.229 -0.245 -1.121
C 2.364 0.160 -1.822
C 2.334 0.330 -3.199
C 1.147 0.086 -3.886
C 0.011 -0.320 -3.206
H 2.473 1.439 2.513
H 1.206 2.683 2.513
H 1.452 1.640 3.928
H -0.555 2.051 1.371
H -2.156 0.838 0.366
H -1.804 -1.104 2.697
H -3.323 -0.285 2.238
H -2.414 -2.749 0.894
H -3.274 -1.459 0.015
H -0.277 -1.546 0.540
H 1.282 -0.376 -0.052
H 3.280 0.337 -1.275
H 3.221 0.642 -3.730
H 1.106 0.209 -4.960
H -0.915 -0.519 -3.725

CP(C)(=O)/C=C\C#N:

Angles: C1–P2–C3 106°, C1–P2–O4 115°, C1–P2–C5 105°, C3–P2–O4 115°, C3–P2–C5 105°, O4–P2–C5 110°, P2–C5–C6 129°, C5–C6–C7 123°, C6–C7–N8 180°

16
CP(C)(=O)/C=C\C#N
C 1.452 0.282 1.010
P 0.683 -0.814 -0.188
C 0.539 0.143 -1.702
O 1.347 -2.120 -0.345
C -1.023 -1.046 0.398
C -1.954 -0.120 0.665
C -1.726 1.286 0.517
N -1.536 2.423 0.396
H 2.473 0.474 0.679
H 1.486 -0.220 1.974
H 0.917 1.226 1.101
H 1.544 0.337 -2.072
H 0.002 -0.450 -2.440
H 0.023 1.088 -1.538
H -1.288 -2.088 0.539
H -2.940 -0.400 1.010